# Bonds broken and formed (computed, isolated molecules, 298.15 K, bond dissociation enthalpies in kcal/mol, from a machine-learned potential, ±0.5 kcal/mol)

N#CCC=CCOO + Cl → N#CCC=CCCl + OO
Broken: C-O in N#CCC=CCOO 55.3, Cl-H in Cl 103.0
Formed: C-Cl in N#CCC=CCCl 69.6, O-H in OO 86.9
ΔH = 158.3 - 156.5 = 1.8 kcal/mol

O=CC=CCOO + [H][H] → O=CC=CCO + O
Broken: O-O in O=CC=CCOO 44.1, H-H in [H][H] 104.1
Formed: O-H in O=CC=CCO 105.8, O-H in O 118.6
ΔH = 148.2 - 224.4 = -76.2 kcal/mol

OCCC=CCOO + S → OOCC=CCS + CO
Broken: C-C in OCCC=CCOO 73.4, S-H in S 90.9
Formed: C-S in OOCC=CCS 60.2, C-H in CO 96.0
ΔH = 164.3 - 156.2 = 8.1 kcal/mol